## Vibrations of CO/N=C\c1cc(F)[nH]c1Cl, C6H6ClFN2O, computed (isolated molecules, harmonic)

Frequencies (harmonic, cm-1): 44, 92, 115, 155, 176, 187, 200, 264, 308, 370, 396, 483, 507, 532, 575, 640, 677, 734, 810, 824, 909, 923, 1036, 1063, 1114, 1169, 1185, 1205, 1230, 1347, 1358, 1450, 1470, 1488, 1490, 1517, 1535, 1648, 1682, 3041, 3120, 3153, 3183, 3319, 3681
Zero-point energy: 74.9 kcal/mol
Entropy at 298.15 K (vibrations below 60 cm^-1 counted as 60): 430.8 J/(mol K)
Rotational constants (GHz): 1.218, 0.636, 0.419